# Reaction energies (calculated, gas phase, 298.15 K, machine-learned potential, ±3 kJ/mol)

reaction	type	heat of reaction (kJ/mol)	Gibbs energy of reaction (kJ/mol)	log10 K
CC1CN(C#N)CCO1 + chlorine, ClCl → CC1CN(C#N)C(Cl)CO1 + hydrogen chloride, Cl	chlorination of a saturated carbon	-127.3	-124.8	21.9